Computed positions (Å), a molecule relaxed and distorted. Atoms in the order of the SMILES, hydrogens last

O=CC/C=C/C(F)(F)F

Relaxed:
14
positions
O -2.216 -0.046 -1.746
C -2.309 -0.703 -0.740
C -1.165 -0.969 0.207
C 0.104 -0.300 -0.199
C 0.812 0.476 0.614
C 2.083 1.135 0.202
F 1.981 2.469 0.273
F 3.091 0.784 1.015
F 2.450 0.828 -1.042
H -3.269 -1.169 -0.456
H -1.477 -0.669 1.211
H -1.036 -2.056 0.244
H 0.443 -0.461 -1.214
H 0.509 0.684 1.631

4.148 eV higher:
14
positions
O -2.268 -0.164 -1.808
C -2.290 -0.668 -0.679
C -1.307 -1.061 0.252
C 0.184 -0.360 -0.054
C 0.862 0.427 0.578
C 2.149 0.925 0.218
F 1.941 2.345 0.337
F 3.110 0.714 0.874
F 2.427 0.929 -1.021
H -3.141 -1.232 -0.360
H -1.583 -0.713 1.077
H -1.009 -2.237 0.208
H 0.459 -0.410 -1.245
H 0.500 0.465 1.553